**Geometry and vibrations (calculated, isolated molecules, Å, at the energy minimum)**

CC(=O)NC(C)=C=O, C5H7NO2

Harmonic vibrations (cm^-1): 79, 97, 119, 129, 177, 240, 284, 338, 381, 386, 488, 579, 640, 658, 835, 971, 1023, 1040, 1060, 1062, 1238, 1321, 1411, 1419, 1434, 1479, 1489, 1494, 1521, 1572, 1688, 2152, 3022, 3059, 3078, 3140, 3146, 3147, 3675
Zero-point energy: 3.166 eV
Entropy at 298.15 K (vibrations below 60 cm^-1 counted as 60): 391.7 J/(mol K)
Rotational constants (GHz): 3.422, 1.599, 1.105

15
CC(=O)NC(C)=C=O
C 0.5383 2.3556 0.9977
C 0.6690 0.8931 0.6936
O 1.5819 0.1898 1.1203
N -0.2613 0.3169 -0.0886
C -0.1338 -1.0584 -0.3749
C -1.1651 -1.7026 -1.2467
C 0.8831 -1.7558 0.1246
O 1.6375 -2.6014 0.4064
H -0.3364 2.8016 0.5299
H 1.4328 2.8675 0.6508
H 0.4758 2.4860 2.0754
H -1.0314 0.8326 -0.4706
H -0.9372 -2.7568 -1.3793
H -2.1600 -1.6285 -0.8036
H -1.1932 -1.2394 -2.2348

CC(=O)NCC(=C=O)C(F)F, C6H7F2NO2

Harmonic vibrations (cm^-1): 31, 38, 59, 75, 83, 153, 162, 172, 306, 350, 437, 452, 458, 519, 593, 618, 623, 655, 691, 818, 882, 998, 1039, 1046, 1062, 1095, 1108, 1248, 1281, 1306, 1356, 1360, 1386, 1408, 1476, 1481, 1484, 1492, 1543, 1736, 2202, 3060, 3095, 3116, 3148, 3149, 3151, 3650
Zero-point energy: 3.574 eV
Entropy at 298.15 K (vibrations below 60 cm^-1 counted as 60): 456.2 J/(mol K)
Rotational constants (GHz): 1.530, 0.771, 0.602

18
CC(=O)NCC(=C=O)C(F)F
C -1.0732 -0.7957 -2.5451
C -0.8188 0.1489 -1.4015
O -0.4234 1.2918 -1.5701
N -1.0703 -0.3271 -0.1523
C -0.6977 0.4964 0.9807
C 0.7943 0.6331 1.1645
C 1.4953 1.5577 0.5309
O 2.1431 2.3674 0.0222
C 1.5217 -0.3573 1.9855
F 1.2724 -1.6266 1.5308
F 1.0649 -0.3508 3.2717
H -1.4171 -1.7741 -2.2182
H -1.8212 -0.3526 -3.1982
H -0.1540 -0.9044 -3.1158
H -1.1538 -1.3190 -0.0199
H -1.1144 0.0500 1.8802
H -1.1472 1.4755 0.8462
H 2.5994 -0.2132 2.0084

CC(=O)NCC(=C=O)S(C)(=O)=O, C6H9NO4S

Harmonic vibrations (cm^-1): 52, 81, 86, 97, 105, 134, 146, 176, 238, 283, 298, 323, 358, 413, 433, 502, 511, 542, 574, 588, 596, 656, 693, 787, 855, 983, 994, 1001, 1036, 1060, 1121, 1138, 1180, 1267, 1288, 1356, 1366, 1372, 1400, 1413, 1459, 1472, 1480, 1486, 1495, 1543, 1751, 2199, 3051, 3056, 3073, 3126, 3136, 3158, 3165, 3174, 3626
Zero-point energy: 4.275 eV
Entropy at 298.15 K (vibrations below 60 cm^-1 counted as 60): 475.6 J/(mol K)
Rotational constants (GHz): 1.315, 0.636, 0.523

21
CC(=O)NCC(=C=O)S(C)(=O)=O
C -1.1012 1.8539 2.0683
C -1.1105 1.2948 0.6745
O -2.0199 0.6052 0.2464
N -0.0167 1.6070 -0.0894
C 0.2280 0.8736 -1.3067
C 1.1295 -0.3322 -1.1108
C 2.2160 -0.5291 -1.8401
O 3.1560 -0.6749 -2.4921
S 0.8853 -1.5542 0.1160
C -0.6390 -2.3135 -0.3303
O 1.9517 -2.4993 -0.0415
O 0.6889 -0.8991 1.3753
H -0.4511 2.7206 2.1658
H -0.7404 1.0661 2.7288
H -2.1151 2.1148 2.3544
H 0.7825 1.9731 0.3993
H 0.6756 1.5272 -2.0534
H -0.7468 0.5594 -1.6739
H -0.8323 -3.0611 0.4361
H -1.4162 -1.5513 -0.3230
H -0.5243 -2.7811 -1.3037

CC(=O)NCC(=C=O)[Si](C)(C)C, C8H15NO2Si

Harmonic vibrations (cm^-1): 32, 47, 52, 68, 76, 107, 124, 131, 158, 174, 181, 188, 202, 229, 252, 281, 318, 382, 456, 483, 533, 579, 611, 641, 650, 686, 700, 706, 710, 772, 777, 854, 868, 872, 873, 990, 1024, 1059, 1094, 1129, 1266, 1283, 1288, 1294, 1296, 1363, 1386, 1407, 1455, 1462, 1464, 1467, 1474, 1479, 1482, 1487, 1495, 1554, 1741, 2153, 3027, 3028, 3028, 3055, 3072, 3107, 3110, 3111, 3115, 3122, 3126, 3133, 3134, 3157, 3648
Zero-point energy: 5.972 eV
Entropy at 298.15 K (vibrations below 60 cm^-1 counted as 60): 542.8 J/(mol K)
Rotational constants (GHz): 1.063, 0.578, 0.461

27
CC(=O)NCC(=C=O)[Si](C)(C)C
C -2.5965 2.5031 -0.3008
C -2.1599 1.0674 -0.4408
O -2.4696 0.2149 0.3757
N -1.3904 0.7901 -1.5260
C -0.7897 -0.5157 -1.7170
C 0.6282 -0.6198 -1.1794
C 1.6337 -0.6717 -2.0193
O 2.5525 -0.7298 -2.7331
Si 1.0702 -0.7375 0.6375
C 0.7745 0.8922 1.4975
C 2.8823 -1.1763 0.7313
C 0.0059 -2.0561 1.4058
H -2.0483 2.9476 0.5286
H -2.4211 3.0918 -1.1984
H -3.6535 2.5221 -0.0510
H -1.0596 1.5562 -2.0841
H -0.8143 -0.7543 -2.7787
H -1.4313 -1.2224 -1.1967
H -0.2914 1.1136 1.5481
H 1.2824 1.7115 0.9877
H 1.1520 0.8477 2.5210
H 3.5071 -0.4231 0.2489
H 3.1958 -1.2449 1.7740
H 3.0879 -2.1367 0.2573
H -1.0470 -1.7861 1.3149
H 0.2365 -2.1601 2.4675
H 0.1639 -3.0241 0.9294